# Computed conformers (gas phase, atoms numbered as in the SMILES, hydrogens last, ±0.004 eV)

## COc1cnnc(Cc2nonc2[Si](C)(C)[C@H](C)OC)c1

conformer: shape, relative energy (eV)
1: C1-O2-C3-C4 178°; N6-C7-C8-C9 -129°; C7-C8-C9-N10 -114°; N12-C13-Si14-C15 -140°; C13-Si14-C17-C18 -54°, 0.000
2: C1-O2-C3-C4 0°; N6-C7-C8-C9 -129°; C7-C8-C9-N10 -115°; N12-C13-Si14-C15 -138°; C13-Si14-C17-C18 -55°, 0.059
3: C1-O2-C3-C4 0°; N6-C7-C8-C9 -142°; C7-C8-C9-N10 -101°; N12-C13-Si14-C15 136°; C13-Si14-C17-C18 65°, 0.097
4: C1-O2-C3-C4 0°; N6-C7-C8-C9 38°; C7-C8-C9-N10 -122°; N12-C13-Si14-C15 -134°; C13-Si14-C17-C18 -53°, 0.154

## COc1cnnc(N(C)C)c1

1: C1-O2-C3-C4 -180°; N6-C7-N8-C9 -164°, 0.000
2: C1-O2-C3-C4 0°; N6-C7-N8-C9 -16°, 0.025

## COc1cnnc(N[C@H](C2CCCCC2)S(C)(=O)=O)c1C(F)(F)F

1: C1-O2-C3-C4 0°; N6-C7-N8-C9 0°; C7-N8-C9-C10 -132°; N8-C9-C10-C11 71°; N8-C9-S16-C17 -69°; C9 on C10 equatorial, 0.000
2: C1-O2-C3-C4 1°; N6-C7-N8-C9 -3°; C7-N8-C9-C10 -131°; N8-C9-C10-C11 -55°; N8-C9-S16-C17 -69°; C9 on C10 equatorial, 0.015
3: C1-O2-C3-C4 -1°; N6-C7-N8-C9 -5°; C7-N8-C9-C10 -88°; N8-C9-C10-C11 -7°; N8-C9-S16-C17 -64°; C9 on C10 equatorial, 0.124
4: C1-O2-C3-C4 0°; N6-C7-N8-C9 14°; C7-N8-C9-C10 -163°; N8-C9-C10-C11 44°; N8-C9-S16-C17 -121°; C9 on C10 axial, 0.136
5: C1-O2-C3-C4 -3°; N6-C7-N8-C9 25°; C7-N8-C9-C10 -152°; N8-C9-C10-C11 58°; N8-C9-S16-C17 81°; C9 on C10 axial, 0.228

## COc1cnnc(O[C@H]2S[C@@H]3CCC[C@@H]3S2)c1SC

1: C1-O2-C3-C4 0°; N6-C7-O8-C9 5°; C7-O8-C9-S10 69°; C7-C17-S18-C19 -49°, 0.000
2: C1-O2-C3-C4 2°; N6-C7-O8-C9 -8°; C7-O8-C9-S10 165°; C7-C17-S18-C19 -38°, 0.038
3: C1-O2-C3-C4 -1°; N6-C7-O8-C9 -9°; C7-O8-C9-S10 166°; C7-C17-S18-C19 -142°, 0.076

## COc1cnnc(OC[C@H]2C[C@H](S(=O)(=O)NC3CCCC3)CN2)c1

1: C1-O2-C3-C4 180°; N6-C7-O8-C9 1°; C7-O8-C9-C10 -81°; O8-C9-C10-C11 177°; C11-C12-S13-O14 57°, 0.000
2: C1-O2-C3-C4 179°; N6-C7-O8-C9 -1°; C7-O8-C9-C10 177°; O8-C9-C10-C11 -179°; C11-C12-S13-O14 65°; hydrogen bond N16-H···N23 2.12 Å, 0.060
3: C1-O2-C3-C4 -179°; N6-C7-O8-C9 1°; C7-O8-C9-C10 68°; O8-C9-C10-C11 41°; C11-C12-S13-O14 62°, 0.061
4: C1-O2-C3-C4 180°; N6-C7-O8-C9 0°; C7-O8-C9-C10 -86°; O8-C9-C10-C11 -33°; C11-C12-S13-O14 77°; hydrogen bond N23-H···N6 2.16 Å, 0.092
5: C1-O2-C3-C4 -179°; N6-C7-O8-C9 0°; C7-O8-C9-C10 81°; O8-C9-C10-C11 65°; C11-C12-S13-O14 -62°, 0.094

## COc1cnnc(OC[C@H]2C[C@@H](S(=O)(=O)NC3CCCC3)CN2)c1

1: C1-O2-C3-C4 -1°; N6-C7-O8-C9 -1°; C7-O8-C9-C10 178°; O8-C9-C10-C11 -61°; C11-C12-S13-O14 67°, 0.000
2: C1-O2-C3-C4 180°; N6-C7-O8-C9 -1°; C7-O8-C9-C10 77°; O8-C9-C10-C11 50°; C11-C12-S13-O14 64°, 0.028
3: C1-O2-C3-C4 -180°; N6-C7-O8-C9 -2°; C7-O8-C9-C10 77°; O8-C9-C10-C11 50°; C11-C12-S13-O14 49°, 0.049
4: C1-O2-C3-C4 -179°; N6-C7-O8-C9 10°; C7-O8-C9-C10 96°; O8-C9-C10-C11 -179°; C11-C12-S13-O14 -74°, 0.060
5: C1-O2-C3-C4 -180°; N6-C7-O8-C9 1°; C7-O8-C9-C10 -80°; O8-C9-C10-C11 176°; C11-C12-S13-O14 47°, 0.071